Calculated bond dissociation enthalpy by substituent (isolated molecules, 298.15 K, from a machine-learned potential, ±2 kJ/mol)

{"substituent": "ethyl", "molecule": "CCc1cccc(NCC2CC2)c1", "product": "CCc1[c]c(NCC2CC2)ccc1 + [H]", "bond_dissociation_enthalpy_kj_per_mol": 470.2}
{"substituent": "acetyl", "molecule": "CC(=O)c1cccc(NCC2CC2)c1", "product": "CC(=O)c1[c]c(NCC2CC2)ccc1 + [H]", "bond_dissociation_enthalpy_kj_per_mol": 471.3}
{"substituent": "acetamido", "molecule": "CC(=O)Nc1cccc(NCC2CC2)c1", "product": "CC(=O)Nc1[c]c(NCC2CC2)ccc1 + [H]", "bond_dissociation_enthalpy_kj_per_mol": 471.3}
{"substituent": "mercapto", "molecule": "Sc1cccc(NCC2CC2)c1", "product": "Sc1[c]c(NCC2CC2)ccc1 + [H]", "bond_dissociation_enthalpy_kj_per_mol": 474.0}
{"substituent": "formyl", "molecule": "O=Cc1cccc(NCC2CC2)c1", "product": "O=Cc1[c]c(NCC2CC2)ccc1 + [H]", "bond_dissociation_enthalpy_kj_per_mol": 477.1}

{"substituent": "vinyl", "molecule": "C=CCNC(=O)NCOC(C)=O", "product": "C=C[CH]NC(=O)NCOC(C)=O + [H]", "bond_dissociation_enthalpy_kj_per_mol": 335.1}
{"substituent": "cyano", "molecule": "CC(=O)OCNC(=O)NCC#N", "product": "CC(=O)OCNC(=O)N[CH]C#N + [H]", "bond_dissociation_enthalpy_kj_per_mol": 354.4}
{"substituent": "cyclopropyl", "molecule": "CC(=O)OCNC(=O)NCC1CC1", "product": "CC(=O)OCNC(=O)N[CH]C1CC1 + [H]", "bond_dissociation_enthalpy_kj_per_mol": 389.3}
{"substituent": "aminomethyl", "molecule": "CC(=O)OCNC(=O)NCCN", "product": "CC(=O)OCNC(=O)N[CH]CN + [H]", "bond_dissociation_enthalpy_kj_per_mol": 396.9}
{"substituent": "acetoxy", "molecule": "CC(=O)OCNC(=O)NCOC(C)=O", "product": "CC(=O)O[CH]NC(=O)NCOC(C)=O + [H]", "bond_dissociation_enthalpy_kj_per_mol": 413.3}

{"substituent": "carbamoyl", "molecule": "NC(=O)C1CCN(S)C(=O)C1", "product": "NC(=O)C1C[CH]N(S)C(=O)C1 + [H]", "bond_dissociation_enthalpy_kj_per_mol": 384.2}
{"substituent": "acetyl", "molecule": "CC(=O)C1CCN(S)C(=O)C1", "product": "CC(=O)C1C[CH]N(S)C(=O)C1 + [H]", "bond_dissociation_enthalpy_kj_per_mol": 384.5}
{"substituent": "trifluoromethyl", "molecule": "O=C1CC(C(F)(F)F)CCN1S", "product": "O=C1CC(C(F)(F)F)C[CH]N1S + [H]", "bond_dissociation_enthalpy_kj_per_mol": 385.4}
{"substituent": "tert-butyl", "molecule": "CC(C)(C)C1CCN(S)C(=O)C1", "product": "CC(C)(C)C1C[CH]N(S)C(=O)C1 + [H]", "bond_dissociation_enthalpy_kj_per_mol": 385.5}
{"substituent": "bromo", "molecule": "O=C1CC(Br)CCN1S", "product": "O=C1CC(Br)C[CH]N1S + [H]", "bond_dissociation_enthalpy_kj_per_mol": 385.7}